Calculated geometry and vibrations of O=C(Cc1nnn[nH]1)[C@H]1CCC[C@H](C(=O)N[C@H]2CCCCNC2)N1, C15H25N7O2 (isolated molecules, Å, at the energy minimum):

49
C15H25N7O2
N 0.736 0.615 -0.470
H 0.635 3.269 -1.199
H 2.152 2.781 -0.436
H 2.421 -0.616 2.990
H -1.419 -1.519 4.727
C 1.305 1.256 -1.645
H -0.646 1.278 -2.525
H 2.340 4.269 -4.257
O 2.690 0.430 0.667
C 0.372 0.997 -2.821
H -2.584 -1.618 0.342
O -1.627 -3.270 2.903
C 0.707 1.741 -4.112
H 3.118 3.877 -2.065
C -1.461 -0.891 2.670
H 2.276 0.796 -1.834
H 0.358 -0.078 -3.008
C 1.582 2.734 -1.363
H -1.010 0.172 4.457
N -2.586 -4.890 0.951
C -2.618 -3.729 0.285
N -3.689 -5.215 -0.809
H -2.470 -0.464 2.685
H -0.779 0.850 1.891
H -2.194 -5.070 1.861
C 1.638 4.047 -3.451
H 0.783 -1.561 1.414
H 0.225 3.655 -4.996
H -1.021 -2.341 0.151
H 1.740 1.545 -4.405
H 1.340 0.725 3.331
H 0.069 1.334 -4.897
C 1.372 -0.333 3.052
C -0.869 -0.842 4.075
C -1.673 -2.312 2.161
H -0.426 3.413 -3.397
C 1.487 0.242 0.588
C 0.462 3.248 -4.012
N -3.269 -5.811 0.253
C -1.971 -2.451 0.682
H 1.032 -1.032 5.070
N 2.375 3.307 -2.438
C 0.619 -1.180 4.072
C 0.724 -0.499 1.686
N -3.302 -3.911 -0.824
H 0.749 -2.238 3.830
H -0.250 0.417 -0.422
H 1.256 5.008 -3.079
N -0.699 -0.137 1.672

Frequencies (harmonic, cm-1): 15, 19, 28, 42, 46, 70, 74, 82, 110, 127, 148, 151, 192, 221, 235, 250, 274, 283, 304, 320, 330, 351, 359, 382, 394, 420, 445, 453, 464, 524, 529, 566, 579, 589, 647, 666, 708, 711, 725, 754, 758, 772, 798, 810, 839, 841, 868, 877, 891, 911, 920, 932, 940, 958, 965, 976, 1007, 1033, 1043, 1054, 1068, 1073, 1083, 1090, 1101, 1102, 1110, 1119, 1127, 1133, 1162, 1169, 1192, 1207, 1210, 1225, 1241, 1252, 1257, 1259, 1260, 1273, 1298, 1306, 1317, 1327, 1336, 1341, 1346, 1350, 1367, 1375, 1376, 1384, 1389, 1391, 1393, 1400, 1412, 1427, 1434, 1470, 1476, 1485, 1488, 1490, 1492, 1500, 1504, 1505, 1507, 1523, 1548, 1592, 1738, 1765, 2956, 2964, 2988, 2993, 3013, 3026, 3032, 3036, 3043, 3043, 3046, 3057, 3061, 3077, 3084, 3091, 3094, 3096, 3106, 3117, 3118, 3492, 3577, 3605, 3644
Zero-point energy: 1106 kJ/mol
Entropy at 298.15 K (vibrations below 60 cm^-1 counted as 60): 654.3 J/(mol K)
Rotational constants (GHz): 0.320, 0.118, 0.091